## Electron affinities of radicals (computed, gas phase, 298.15 K, ±0.02 eV)

radical: anion, electron affinity (eV)
- [CH2]C(=O)Nc1ncc(N)cn1: [CH2-]C(=O)Nc1ncc(N)cn1, 1.824
- CC(=O)Nc1ncc([NH])cn1: CC(=O)Nc1ncc([NH-])cn1, 2.245